## Calculated conformers (gas phase, atoms numbered as in the SMILES, hydrogens last, ±0.4 kJ/mol)

### C=C[C@@H]1[C@@H](OC)C[C@@H](SC)c2ccnnc2S[C@@H]1NC

conformer  shape                                                                         relative energy (kJ/mol)
1          C1-C2-C3-C4 45°; C3-C4-O5-C6 -154°; C7-C8-S9-C10 -169°; S17-C18-N19-C20 62°   0.0
2          C1-C2-C3-C4 -133°; C3-C4-O5-C6 -69°; C7-C8-S9-C10 -67°; S17-C18-N19-C20 61°   7.6
3          C1-C2-C3-C4 133°; C3-C4-O5-C6 -153°; C7-C8-S9-C10 -174°; S17-C18-N19-C20 60°  9.2
4          C1-C2-C3-C4 -136°; C3-C4-O5-C6 -98°; C7-C8-S9-C10 -73°; S17-C18-N19-C20 69°   13.9
5          C1-C2-C3-C4 -98°; C3-C4-O5-C6 -140°; C7-C8-S9-C10 -68°; S17-C18-N19-C20 76°   17.1

### C=C[C@@H]1[C@@H](OC)C[C@H](SC)c2ccnnc2S[C@@H]1NC

conformer  shape                                                                        relative energy (kJ/mol)
1          C1-C2-C3-C4 -119°; C3-C4-O5-C6 -95°; C7-C8-S9-C10 68°; S17-C18-N19-C20 63°   0.0
2          C1-C2-C3-C4 -94°; C3-C4-O5-C6 -67°; C7-C8-S9-C10 164°; S17-C18-N19-C20 80°   15.2
3          C1-C2-C3-C4 56°; C3-C4-O5-C6 75°; C7-C8-S9-C10 173°; S17-C18-N19-C20 64°     15.4
4          C1-C2-C3-C4 -6°; C3-C4-O5-C6 -145°; C7-C8-S9-C10 -74°; S17-C18-N19-C20 67°   16.6
5          C1-C2-C3-C4 -97°; C3-C4-O5-C6 -145°; C7-C8-S9-C10 -75°; S17-C18-N19-C20 80°  17.5

### C=C[C@@H]1[C@@H](OC)C[C@H](SC)c2ccnnc2S[C@H]1NC

conformer  shape                                                                         relative energy (kJ/mol)
1          C1-C2-C3-C4 52°; C3-C4-O5-C6 -140°; C7-C8-S9-C10 -74°; S17-C18-N19-C20 -66°   0.0
2          C1-C2-C3-C4 114°; C3-C4-O5-C6 -140°; C7-C8-S9-C10 -73°; S17-C18-N19-C20 -62°  2.8
3          C1-C2-C3-C4 -112°; C3-C4-O5-C6 -91°; C7-C8-S9-C10 67°; S17-C18-N19-C20 -61°   5.6
4          C1-C2-C3-C4 10°; C3-C4-O5-C6 -156°; C7-C8-S9-C10 63°; S17-C18-N19-C20 -66°    8.3
5          C1-C2-C3-C4 -127°; C3-C4-O5-C6 -161°; C7-C8-S9-C10 67°; S17-C18-N19-C20 -79°  11.4